Bond dissociation enthalpy by substituent (calculated, gas phase, 298.15 K, ±0.02 eV)

| substituent | molecule | product | bond dissociation enthalpy (eV) |
| --- | --- | --- | --- |
| cyclopropyl | CNc1cccc(C2CC2)c1 | CNc1c[c]cc(C2CC2)c1 + [H] | 4.862 |
| methyl | CNc1cccc(C)c1 | CNc1c[c]cc(C)c1 + [H] | 4.864 |
| cyano | CNc1cccc(C#N)c1 | CNc1c[c]cc(C#N)c1 + [H] | 4.903 |
| carboxy | CNc1cccc(C(=O)O)c1 | CNc1c[c]cc(C(=O)O)c1 + [H] | 4.889 |
| methylsulfonyl | CNc1cccc(S(C)(=O)=O)c1 | CNc1c[c]cc(S(C)(=O)=O)c1 + [H] | 4.893 |
| carbamoyl | CNc1cccc(C(N)=O)c1 | CNc1c[c]cc(C(N)=O)c1 + [H] | 4.882 |
| methoxy | CNc1cccc(OC)c1 | CNc1c[c]cc(OC)c1 + [H] | 4.866 |
| formyl | CNc1cccc(C=O)c1 | CNc1c[c]cc(C=O)c1 + [H] | 4.888 |
| mercapto | CNc1cccc(S)c1 | CNc1c[c]cc(S)c1 + [H] | 4.870 |
| vinyl | C=Cc1cccc(NC)c1 | C=Cc1c[c]cc(NC)c1 + [H] | 4.873 |
| phenyl | CNc1cccc(-c2ccccc2)c1 | CNc1c[c]cc(-c2ccccc2)c1 + [H] | 4.871 |
| hydroxy | CNc1cccc(O)c1 | CNc1c[c]cc(O)c1 + [H] | 4.867 |
| H | CNc1ccccc1 | CNc1c[c]ccc1 + [H] | 4.866 |
| isopropyl | CNc1cccc(C(C)C)c1 | CNc1c[c]cc(C(C)C)c1 + [H] | 4.861 |
| dimethylamino | CNc1cccc(N(C)C)c1 | CNc1c[c]cc(N(C)C)c1 + [H] | 4.856 |
| methylthio | CNc1cccc(SC)c1 | CNc1c[c]cc(SC)c1 + [H] | 4.819 |
| tert-butyl | CNc1cccc(C(C)(C)C)c1 | CNc1c[c]cc(C(C)(C)C)c1 + [H] | 4.857 |
| amino | CNc1cccc(N)c1 | CNc1c[c]cc(N)c1 + [H] | 4.867 |
| aminomethyl | CNc1cccc(CN)c1 | CNc1c[c]cc(CN)c1 + [H] | 4.865 |
| acetyl | CNc1cccc(C(C)=O)c1 | CNc1c[c]cc(C(C)=O)c1 + [H] | 4.882 |
| acetamido | CNc1cccc(NC(C)=O)c1 | CNc1c[c]cc(NC(C)=O)c1 + [H] | 4.879 |
| ethyl | CCc1cccc(NC)c1 | CCc1c[c]cc(NC)c1 + [H] | 4.864 |
| ethynyl | C#Cc1cccc(NC)c1 | C#Cc1c[c]cc(NC)c1 + [H] | 4.885 |
| hydroxymethyl | CNc1cccc(CO)c1 | CNc1c[c]cc(CO)c1 + [H] | 4.873 |
| methoxycarbonyl | CNc1cccc(C(=O)OC)c1 | CNc1c[c]cc(C(=O)OC)c1 + [H] | 4.884 |
| chloro | CNc1cccc(Cl)c1 | CNc1c[c]cc(Cl)c1 + [H] | 4.881 |
| bromo | CNc1cccc(Br)c1 | CNc1c[c]cc(Br)c1 + [H] | 4.877 |
| acetoxy | CNc1cccc(OC(C)=O)c1 | CNc1c[c]cc(OC(C)=O)c1 + [H] | 4.888 |
| trifluoromethyl | CNc1cccc(C(F)(F)F)c1 | CNc1c[c]cc(C(F)(F)F)c1 + [H] | 4.900 |
| benzyl | CNc1cccc(Cc2ccccc2)c1 | CNc1c[c]cc(Cc2ccccc2)c1 + [H] | 4.869 |
| nitro | CNc1cccc([N+](=O)[O-])c1 | CNc1c[c]cc([N+](=O)[O-])c1 + [H] | 4.907 |
| fluoro | CNc1cccc(F)c1 | CNc1c[c]cc(F)c1 + [H] | 4.887 |

| substituent | molecule | product | bond dissociation enthalpy (eV) |
| --- | --- | --- | --- |
| H | CC(=O)C(O)Oc1ccccc1 | C[C]=O + O[CH]Oc1ccccc1 | 3.545 |
| fluoro | O=C(CF)C(O)Oc1ccccc1 | O=[C]CF + O[CH]Oc1ccccc1 | 3.534 |
| hydroxy | O=C(CO)C(O)Oc1ccccc1 | O=[C]CO + O[CH]Oc1ccccc1 | 3.592 |
| carboxy | O=C(O)CC(=O)C(O)Oc1ccccc1 | O=[C]CC(=O)O + O[CH]Oc1ccccc1 | 3.597 |
| 2-furyl | O=C(Cc1ccco1)C(O)Oc1ccccc1 | O=[C]Cc1ccco1 + O[CH]Oc1ccccc1 | 3.644 |
| cyanomethyl | N#CCCC(=O)C(O)Oc1ccccc1 | N#CCC[C]=O + O[CH]Oc1ccccc1 | 3.572 |
| vinyl | C=CCC(=O)C(O)Oc1ccccc1 | C=CC[C]=O + O[CH]Oc1ccccc1 | 3.549 |

| substituent | molecule | product | bond dissociation enthalpy (eV) |
| --- | --- | --- | --- |
| 4-cyanophenyl | C=CCCSCc1ccc(C#N)cc1 | [CH2]CC=C + N#Cc1ccc(C[S])cc1 | 3.294 |
| 4-(trifluoromethyl)phenyl | C=CCCSCc1ccc(C(F)(F)F)cc1 | [CH2]CC=C + FC(F)(F)c1ccc(C[S])cc1 | 3.289 |
| H | C=CCCSC | [CH2]CC=C + C[S] | 3.159 |
| 4-methylphenyl | C=CCCSCc1ccc(C)cc1 | [CH2]CC=C + Cc1ccc(C[S])cc1 | 3.283 |
| methyl | C=CCCSCC | [CH2]CC=C + CC[S] | 3.184 |
| cyano | C=CCCSCC#N | [CH2]CC=C + N#CC[S] | 3.329 |
| cyclobutyl | C=CCCSCC1CCC1 | [CH2]CC=C + [S]CC1CCC1 | 3.196 |